Calculated conformers (isolated molecules, atoms numbered as in the SMILES, hydrogens last, ±0.1 kcal/mol):

C=C(C)[C@@H]1NC(=O)[C@H]1c1ccncc1:

| conformer | shape | ΔE (kcal/mol) |
| --- | --- | --- |
| 1 | C1-C2-C4-N5 1°; C6-C8-C9-C10 -42° | 0.00 |
| 2 | C1-C2-C4-N5 4°; C6-C8-C9-C10 -164° | 0.08 |
| 3 | C1-C2-C4-N5 -138°; C6-C8-C9-C10 -27° | 0.11 |

COP(=O)(OC)c1cccc(CC(C)=O)c1:

| conformer | shape | ΔE (kcal/mol) |
| --- | --- | --- |
| 1 | C1-O2-P3-O4 52°; O2-P3-O5-C6 170°; O2-P3-C7-C8 60°; C10-C11-C12-C13 70°; C11-C12-C13-C14 81° | 0.00 |
| 2 | C1-O2-P3-O4 -45°; O2-P3-O5-C6 72°; O2-P3-C7-C8 50°; C10-C11-C12-C13 72°; C11-C12-C13-C14 63° | 0.11 |
| 3 | C1-O2-P3-O4 50°; O2-P3-O5-C6 172°; O2-P3-C7-C8 -129°; C10-C11-C12-C13 -68°; C11-C12-C13-C14 -80° | 0.23 |
| 4 | C1-O2-P3-O4 -52°; O2-P3-O5-C6 -170°; O2-P3-C7-C8 126°; C10-C11-C12-C13 -111°; C11-C12-C13-C14 62° | 0.56 |
| 5 | C1-O2-P3-O4 51°; O2-P3-O5-C6 173°; O2-P3-C7-C8 51°; C10-C11-C12-C13 72°; C11-C12-C13-C14 166° | 0.69 |